Bond lengths and angles, calculated (isolated molecules, atoms numbered as in the SMILES, hydrogens last)

ClCc1ccc(-c2ccc(Cl)cc2)cc1:

{"bond": "Cl1-C2", "length_angstrom": 1.799}
{"bond": "C2-C3", "length_angstrom": 1.493}
{"bond": "C3:C4", "length_angstrom": 1.392}
{"bond": "C4:C5", "length_angstrom": 1.389}
{"bond": "C5:C6", "length_angstrom": 1.396}
{"bond": "C6-C7", "length_angstrom": 1.478}
{"bond": "C7:C8", "length_angstrom": 1.397}
{"bond": "C8:C9", "length_angstrom": 1.389}
{"bond": "C9:C10", "length_angstrom": 1.388}
{"bond": "C10-Cl11", "length_angstrom": 1.731}
{"bond": "C10:C12", "length_angstrom": 1.388}
{"bond": "C12:C13", "length_angstrom": 1.389}
{"bond": "C6:C14", "length_angstrom": 1.398}
{"bond": "C14:C15", "length_angstrom": 1.387}
{"bond": "C15:C3", "length_angstrom": 1.394}
{"bond": "C13:C7", "length_angstrom": 1.397}
{"bond": "C2-H16", "length_angstrom": 1.085}
{"bond": "C2-H17", "length_angstrom": 1.085}
{"bond": "C4-H18", "length_angstrom": 1.082}
{"bond": "C5-H19", "length_angstrom": 1.081}
{"bond": "C8-H20", "length_angstrom": 1.081}
{"bond": "C9-H21", "length_angstrom": 1.080}
{"bond": "C12-H22", "length_angstrom": 1.080}
{"bond": "C13-H23", "length_angstrom": 1.082}
{"bond": "C14-H24", "length_angstrom": 1.081}
{"bond": "C15-H25", "length_angstrom": 1.082}

{"angle": "Cl1-C2-C3", "value_degrees": 111.1}
{"angle": "C2-C3-C4", "value_degrees": 120.6}
{"angle": "C2-C3-C15", "value_degrees": 120.5}
{"angle": "C4-C3-C15", "value_degrees": 118.9}
{"angle": "C3-C4-C5", "value_degrees": 120.6}
{"angle": "C4-C5-C6", "value_degrees": 120.7}
{"angle": "C5-C6-C7", "value_degrees": 120.8}
{"angle": "C5-C6-C14", "value_degrees": 118.4}
{"angle": "C7-C6-C14", "value_degrees": 120.7}
{"angle": "C6-C7-C8", "value_degrees": 120.8}
{"angle": "C6-C7-C13", "value_degrees": 120.8}
{"angle": "C8-C7-C13", "value_degrees": 118.4}
{"angle": "C7-C8-C9", "value_degrees": 121.1}
{"angle": "C8-C9-C10", "value_degrees": 119.2}

Cc1cc(CO[C@H]2CCSC[C@H]3CCCC[C@H]32)cnn1:

{"bond": "C1-C2", "length_angstrom": 1.498}
{"bond": "C2:C3", "length_angstrom": 1.398}
{"bond": "C3:C4", "length_angstrom": 1.377}
{"bond": "C4-C5", "length_angstrom": 1.508}
{"bond": "C5-O6", "length_angstrom": 1.408}
{"bond": "O6-C7", "length_angstrom": 1.436}
{"bond": "C7-C8", "length_angstrom": 1.523}
{"bond": "C8-C9", "length_angstrom": 1.522}
{"bond": "C9-S10", "length_angstrom": 1.806}
{"bond": "S10-C11", "length_angstrom": 1.808}
{"bond": "C11-C12", "length_angstrom": 1.541}
{"bond": "C12-C13", "length_angstrom": 1.533}
{"bond": "C13-C14", "length_angstrom": 1.523}
{"bond": "C14-C15", "length_angstrom": 1.523}
{"bond": "C15-C16", "length_angstrom": 1.524}
{"bond": "C16-C17", "length_angstrom": 1.532}
{"bond": "C4:C18", "length_angstrom": 1.396}
{"bond": "C18:N19", "length_angstrom": 1.328}
{"bond": "N19:N20", "length_angstrom": 1.333}
{"bond": "N20:C2", "length_angstrom": 1.335}
{"bond": "C17-C7", "length_angstrom": 1.537}
{"bond": "C17-C12", "length_angstrom": 1.542}
{"bond": "C1-H21", "length_angstrom": 1.086}
{"bond": "C1-H22", "length_angstrom": 1.090}
{"bond": "C1-H23", "length_angstrom": 1.089}
{"bond": "C3-H24", "length_angstrom": 1.082}
{"bond": "C5-H25", "length_angstrom": 1.096}
{"bond": "C5-H26", "length_angstrom": 1.090}
{"bond": "C7-H27", "length_angstrom": 1.099}
{"bond": "C8-H28", "length_angstrom": 1.093}
{"bond": "C8-H29", "length_angstrom": 1.089}
{"bond": "C9-H30", "length_angstrom": 1.090}
{"bond": "C9-H31", "length_angstrom": 1.093}
{"bond": "C11-H32", "length_angstrom": 1.091}
{"bond": "C11-H33", "length_angstrom": 1.092}
{"bond": "C12-H34", "length_angstrom": 1.097}
{"bond": "C13-H35", "length_angstrom": 1.092}
{"bond": "C13-H36", "length_angstrom": 1.095}
{"bond": "C14-H37", "length_angstrom": 1.091}
{"bond": "C14-H38", "length_angstrom": 1.094}
{"bond": "C15-H39", "length_angstrom": 1.091}
{"bond": "C15-H40", "length_angstrom": 1.095}
{"bond": "C16-H41", "length_angstrom": 1.092}
{"bond": "C16-H42", "length_angstrom": 1.088}
{"bond": "C17-H43", "length_angstrom": 1.097}
{"bond": "C18-H44", "length_angstrom": 1.083}

{"angle": "C1-C2-C3", "value_degrees": 121.4}
{"angle": "C1-C2-N20", "value_degrees": 116.2}
{"angle": "C3-C2-N20", "value_degrees": 122.4}
{"angle": "C2-C3-C4", "value_degrees": 118.2}
{"angle": "C3-C4-C5", "value_degrees": 122.1}
{"angle": "C3-C4-C18", "value_degrees": 116.1}
{"angle": "C5-C4-C18", "value_degrees": 121.8}
{"angle": "C4-C5-O6", "value_degrees": 112.3}
{"angle": "C5-O6-C7", "value_degrees": 113.1}
{"angle": "O6-C7-C8", "value_degrees": 105.0}
{"angle": "O6-C7-C17", "value_degrees": 109.3}
{"angle": "C8-C7-C17", "value_degrees": 116.7}
{"angle": "C7-C8-C9", "value_degrees": 115.8}
{"angle": "C8-C9-S10", "value_degrees": 117.1}

Cc1cc(CO[C@H]2CCSC[C@H]3CCCC[C@@H]32)cnn1:

{"bond": "C1-C2", "length_angstrom": 1.498}
{"bond": "C2:C3", "length_angstrom": 1.398}
{"bond": "C3:C4", "length_angstrom": 1.377}
{"bond": "C4-C5", "length_angstrom": 1.508}
{"bond": "C5-O6", "length_angstrom": 1.409}
{"bond": "O6-C7", "length_angstrom": 1.432}
{"bond": "C7-C8", "length_angstrom": 1.535}
{"bond": "C8-C9", "length_angstrom": 1.519}
{"bond": "C9-S10", "length_angstrom": 1.814}
{"bond": "S10-C11", "length_angstrom": 1.809}
{"bond": "C11-C12", "length_angstrom": 1.530}
{"bond": "C12-C13", "length_angstrom": 1.532}
{"bond": "C13-C14", "length_angstrom": 1.522}
{"bond": "C14-C15", "length_angstrom": 1.521}
{"bond": "C15-C16", "length_angstrom": 1.523}
{"bond": "C16-C17", "length_angstrom": 1.531}
{"bond": "C4:C18", "length_angstrom": 1.396}
{"bond": "C18:N19", "length_angstrom": 1.328}
{"bond": "N19:N20", "length_angstrom": 1.333}
{"bond": "N20:C2", "length_angstrom": 1.335}
{"bond": "C17-C7", "length_angstrom": 1.531}
{"bond": "C17-C12", "length_angstrom": 1.539}
{"bond": "C1-H21", "length_angstrom": 1.086}
{"bond": "C1-H22", "length_angstrom": 1.090}
{"bond": "C1-H23", "length_angstrom": 1.090}
{"bond": "C3-H24", "length_angstrom": 1.082}
{"bond": "C5-H25", "length_angstrom": 1.090}
{"bond": "C5-H26", "length_angstrom": 1.096}
{"bond": "C7-H27", "length_angstrom": 1.098}
{"bond": "C8-H28", "length_angstrom": 1.091}
{"bond": "C8-H29", "length_angstrom": 1.090}
{"bond": "C9-H30", "length_angstrom": 1.091}
{"bond": "C9-H31", "length_angstrom": 1.089}
{"bond": "C11-H32", "length_angstrom": 1.091}
{"bond": "C11-H33", "length_angstrom": 1.091}
{"bond": "C12-H34", "length_angstrom": 1.097}
{"bond": "C13-H35", "length_angstrom": 1.092}
{"bond": "C13-H36", "length_angstrom": 1.096}
{"bond": "C14-H37", "length_angstrom": 1.094}
{"bond": "C14-H38", "length_angstrom": 1.091}
{"bond": "C15-H39", "length_angstrom": 1.094}
{"bond": "C15-H40", "length_angstrom": 1.091}
{"bond": "C16-H41", "length_angstrom": 1.088}
{"bond": "C16-H42", "length_angstrom": 1.097}
{"bond": "C17-H43", "length_angstrom": 1.099}
{"bond": "C18-H44", "length_angstrom": 1.083}

{"angle": "C1-C2-C3", "value_degrees": 121.3}
{"angle": "C1-C2-N20", "value_degrees": 116.3}
{"angle": "C3-C2-N20", "value_degrees": 122.4}
{"angle": "C2-C3-C4", "value_degrees": 118.2}
{"angle": "C3-C4-C5", "value_degrees": 122.1}
{"angle": "C3-C4-C18", "value_degrees": 116.1}
{"angle": "C5-C4-C18", "value_degrees": 121.8}
{"angle": "C4-C5-O6", "value_degrees": 112.6}
{"angle": "C5-O6-C7", "value_degrees": 112.9}
{"angle": "O6-C7-C8", "value_degrees": 109.3}
{"angle": "O6-C7-C17", "value_degrees": 107.6}
{"angle": "C8-C7-C17", "value_degrees": 112.4}
{"angle": "C7-C8-C9", "value_degrees": 115.1}
{"angle": "C8-C9-S10", "value_degrees": 114.3}